Geometry (computed, isolated molecules, Å, at the energy minimum):

CN(C)[C@H]1CCC[C@@H](CN)O1, C8H18N2O:

29
CN(C)[C@H]1CCC[C@@H](CN)O1
C 1.4553 0.9073 -0.9396
C 0.4768 -0.5810 1.3138
C 1.6743 0.3374 1.4848
H 0.6833 -1.0696 -1.2017
H -1.0889 -1.7995 -2.3254
H -2.0023 -1.3492 1.5431
H 0.2396 -1.0149 3.3818
H -2.2958 -0.9523 -1.3403
H 1.9483 0.9335 -1.9113
H 1.3183 1.3173 1.8139
C -1.3504 1.4946 -1.8863
H 1.0820 1.9080 -0.7185
H -0.7408 0.3326 2.7899
C -0.3825 -0.6764 2.5520
C 2.4189 0.4755 0.1618
O -0.3689 -0.1042 0.2727
H -1.9814 1.5268 -0.9909
H 2.3318 -0.0581 2.2613
C 0.2894 -0.0637 -1.0008
H 0.8215 -1.5904 1.0473
H 3.2397 1.1869 0.2517
H -0.6407 2.3163 -1.8443
H -2.2143 -0.6727 -3.0899
H 2.8613 -0.4892 -0.1036
H -2.0672 -1.6785 3.1352
N -0.6572 0.2233 -2.0353
H -1.9822 1.6444 -2.7603
C -1.6185 -0.8569 -2.1973
N -1.4494 -1.6473 2.3363

Rotational constants (GHz): 1.366, 0.893, 0.617

CC(=O)[C@H]1CCCN[C@]1(C(=O)CO)[C@H](O)Br, C10H16BrNO4:

32
CC(=O)[C@H]1CCCN[C@]1(C(=O)CO)[C@H](O)Br
H -1.3336 1.8724 0.1836
H 1.3155 -3.0673 -1.3313
H 2.5035 0.4760 -0.4447
H -2.8211 0.0872 -0.1954
O 1.6539 0.3390 2.4988
C 0.7469 -0.6969 -0.0537
H 1.5927 1.7718 1.1190
C 1.0329 0.9336 -1.9547
H 1.7586 1.4456 -2.5868
C -1.0501 -0.3612 1.6391
C -0.2042 -1.6596 -0.7493
H 0.3455 0.3932 -2.6105
H 0.6269 -2.1353 -2.6537
O -1.3940 -1.6635 -0.5072
C 1.7398 -0.0458 -1.0243
O -3.1561 0.5052 0.6042
H -0.3686 2.5637 -1.8102
H -2.9702 -1.1452 1.8553
C 0.9184 1.1263 1.6669
C 0.2355 1.9452 -1.1486
H -2.7412 0.4498 2.5762
H 1.3050 -1.3047 0.6635
C 0.3893 -2.6451 -1.7192
H 0.9228 2.6220 -0.6228
O -0.5726 -1.1252 2.4628
Br -0.1762 2.4644 2.6927
H -0.3328 -3.4306 -1.9171
N -0.6828 1.2401 -0.2613
C -2.5528 -0.1502 1.6845
H 2.2635 -0.8146 -1.5914
C -0.0553 0.3737 0.7173
H 1.0608 -0.3639 2.8183

Rotational constants (GHz): 0.623, 0.343, 0.304

CC(=O)[C@H]1CCCN[C@]1(C(=O)CO)[C@@H](O)Br, C10H16BrNO4:

32
CC(=O)[C@H]1CCCN[C@]1(C(=O)CO)[C@@H](O)Br
H -1.4121 3.1129 0.6678
H 0.6123 1.9770 -0.1249
H 2.7528 1.4442 2.0805
H 2.8313 1.5513 0.3268
C -0.6719 -1.0581 -2.5482
H -0.8609 -2.1250 -2.3875
C 2.9086 0.8666 1.1691
O 2.2356 -1.3813 1.0716
O 0.0119 -0.8421 -3.7497
O 1.2241 -0.0730 -1.5458
H -1.6593 1.5090 -1.1956
H -1.6407 -0.5575 -2.5628
N -1.8645 -0.1982 -0.0225
H -2.3319 -0.4915 0.8290
H 3.8909 0.4071 1.1901
H -1.7215 1.8307 1.8352
C 0.1230 -0.5503 -1.3698
O 0.4572 -2.9578 0.0295
H -3.0996 1.4489 -0.1940
H -1.4739 -2.5442 -0.2334
C -2.0311 1.2392 -0.2019
C -0.6122 -2.1843 0.3183
C 0.3961 0.1630 1.0299
C -0.4787 -0.6603 0.0423
C 1.8751 -0.2168 1.0550
C -1.2937 2.0441 0.8517
Br -1.2282 -2.4476 2.2169
H 1.2395 -2.5497 0.4593
H 0.8967 -0.5420 -3.5082
H 0.7094 2.2147 1.6103
H 0.0359 -0.0995 2.0316
C 0.1799 1.6702 0.8297

Rotational constants (GHz): 0.483, 0.341, 0.322